**Calculated bond lengths and angles (isolated molecules, atoms numbered as in the SMILES, hydrogens last)**

**CC(=O)Oc1cccc(NCCl)c1**

bond: length (Å)
- C1-C2: 1.498
- C2=O3: 1.198
- C2-O4: 1.363
- O4-C5: 1.391
- C5:C6: 1.383
- C6:C7: 1.392
- C7:C8: 1.385
- C8:C9: 1.398
- C9-N10: 1.399
- N10-C11: 1.400
- C11-Cl12: 1.839
- C9:C13: 1.392
- C13:C5: 1.387

angle: value (degrees)
- C1-C2-O3: 126.2
- C1-C2-O4: 109.6
- O3-C2-O4: 124.2
- C2-O4-C5: 118.9
- O4-C5-C6: 116.8
- O4-C5-C13: 120.7
- C6-C5-C13: 122.4
- C5-C6-C7: 118.2
- C6-C7-C8: 120.7
- C7-C8-C9: 120.2
- C8-C9-N10: 118.6
- C8-C9-C13: 119.7
- N10-C9-C13: 121.7
- C9-N10-C11: 122.0

**CC(=O)Oc1cccc(NCF)c1**

bond: length (Å)
- C1-C2: 1.498
- C2=O3: 1.198
- C2-O4: 1.363
- O4-C5: 1.392
- C5:C6: 1.382
- C6:C7: 1.392
- C7:C8: 1.385
- C8:C9: 1.398
- C9-N10: 1.399
- N10-C11: 1.400
- C11-F12: 1.405
- C9:C13: 1.393
- C13:C5: 1.387

angle: value (degrees)
- C1-C2-O3: 126.1
- C1-C2-O4: 109.8
- O3-C2-O4: 124.1
- C2-O4-C5: 118.1
- O4-C5-C6: 117.2
- O4-C5-C13: 120.2
- C6-C5-C13: 122.4
- C5-C6-C7: 118.1
- C6-C7-C8: 120.7
- C7-C8-C9: 120.3
- C8-C9-N10: 118.8
- C8-C9-C13: 119.6
- N10-C9-C13: 121.7
- C9-N10-C11: 122.1

**CC(=O)Oc1cccc(NCN(C)C)c1**

bond: length (Å)
- C1-C2: 1.499
- C2=O3: 1.199
- C2-O4: 1.360
- O4-C5: 1.394
- C5:C6: 1.383
- C6:C7: 1.392
- C7:C8: 1.385
- C8:C9: 1.400
- C9-N10: 1.393
- N10-C11: 1.442
- C11-N12: 1.451
- N12-C13: 1.451
- N12-C14: 1.451
- C9:C15: 1.396
- C15:C5: 1.385

angle: value (degrees)
- C1-C2-O3: 125.8
- C1-C2-O4: 109.8
- O3-C2-O4: 124.4
- C2-O4-C5: 118.5
- O4-C5-C6: 116.9
- O4-C5-C15: 120.3
- C6-C5-C15: 122.6
- C5-C6-C7: 118.0
- C6-C7-C8: 120.8
- C7-C8-C9: 120.3
- C8-C9-N10: 119.9
- C8-C9-C15: 119.3
- N10-C9-C15: 120.7
- C9-N10-C11: 119.8

**CC(C)(C)CNc1cccc(F)c1**

bond: length (Å)
- C1-C2: 1.526
- C2-C3: 1.527
- C2-C4: 1.528
- C2-C5: 1.530
- C5-N6: 1.448
- N6-C7: 1.387
- C7:C8: 1.404
- C8:C9: 1.383
- C9:C10: 1.395
- C10:C11: 1.379
- C11-F12: 1.345
- C11:C13: 1.385
- C13:C7: 1.397

angle: value (degrees)
- C1-C2-C3: 109.4
- C1-C2-C4: 110.0
- C1-C2-C5: 110.4
- C3-C2-C4: 108.9
- C3-C2-C5: 107.2
- C4-C2-C5: 110.8
- C2-C5-N6: 112.6
- C5-N6-C7: 120.2
- N6-C7-C8: 119.3
- N6-C7-C13: 121.9
- C8-C7-C13: 118.8
- C7-C8-C9: 120.6
- C8-C9-C10: 121.2
- C9-C10-C11: 117.0

**CC(C)(C)CNc1cccc(N)c1**

bond: length (Å)
- C1-C2: 1.527
- C2-C3: 1.528
- C2-C4: 1.526
- C2-C5: 1.531
- C5-N6: 1.447
- N6-C7: 1.391
- C7:C8: 1.403
- C8:C9: 1.384
- C9:C10: 1.392
- C10:C11: 1.392
- C11-N12: 1.399
- C11:C13: 1.398
- C13:C7: 1.395

angle: value (degrees)
- C1-C2-C3: 108.8
- C1-C2-C4: 109.4
- C1-C2-C5: 107.2
- C3-C2-C4: 110.0
- C3-C2-C5: 110.8
- C4-C2-C5: 110.5
- C2-C5-N6: 112.6
- C5-N6-C7: 120.2
- N6-C7-C8: 119.0
- N6-C7-C13: 121.9
- C8-C7-C13: 119.1
- C7-C8-C9: 119.8
- C8-C9-C10: 121.3
- C9-C10-C11: 119.2

**CC(C)(C)CNc1cccc(O)c1**

bond: length (Å)
- C1-C2: 1.526
- C2-C3: 1.527
- C2-C4: 1.528
- C2-C5: 1.530
- C5-N6: 1.448
- N6-C7: 1.389
- C7:C8: 1.405
- C8:C9: 1.382
- C9:C10: 1.394
- C10:C11: 1.387
- C11-O12: 1.366
- C11:C13: 1.392
- C13:C7: 1.395

angle: value (degrees)
- C1-C2-C3: 109.5
- C1-C2-C4: 109.9
- C1-C2-C5: 110.5
- C3-C2-C4: 108.9
- C3-C2-C5: 107.2
- C4-C2-C5: 110.8
- C2-C5-N6: 112.7
- C5-N6-C7: 120.1
- N6-C7-C8: 119.0
- N6-C7-C13: 121.9
- C8-C7-C13: 119.1
- C7-C8-C9: 120.1
- C8-C9-C10: 121.2
- C9-C10-C11: 118.4